Conformers (calculated, gas phase, atoms numbered as in the SMILES, hydrogens last, from a machine-learned potential, ±0.4 kJ/mol):

N#CC[C@H](OC(F)(F)F)c1ccccc1

| conformer | shape | ΔE (kJ/mol) |
| --- | --- | --- |
| 1 | C2-C3-C4-O5 -177°; C3-C4-O5-C6 144°; C4-O5-C6-F7 55°; C3-C4-C10-C11 -99° | 0.0 |
| 2 | C2-C3-C4-O5 -177°; C3-C4-O5-C6 106°; C4-O5-C6-F7 -179°; C3-C4-C10-C11 -96° | 0.9 |
| 3 | C2-C3-C4-O5 -64°; C3-C4-O5-C6 149°; C4-O5-C6-F7 -63°; C3-C4-C10-C11 -98° | 1.1 |
| 4 | C2-C3-C4-O5 -57°; C3-C4-O5-C6 -85°; C4-O5-C6-F7 46°; C3-C4-C10-C11 -153° | 17.0 |

C=C[C@H](CCl)C[C@@H](C=C)c1ccc(OC)cc1

| conformer | shape | ΔE (kJ/mol) |
| --- | --- | --- |
| 1 | C1-C2-C3-C4 -117°; C2-C3-C4-Cl5 -64°; C2-C3-C6-C7 -65°; C3-C6-C7-C8 178°; C6-C7-C8-C9 -114° | 0.0 |
| 2 | C1-C2-C3-C4 -118°; C2-C3-C4-Cl5 -69°; C2-C3-C6-C7 175°; C3-C6-C7-C8 65°; C6-C7-C8-C9 16° | 5.0 |
| 3 | C1-C2-C3-C4 -113°; C2-C3-C4-Cl5 -65°; C2-C3-C6-C7 -152°; C3-C6-C7-C8 175°; C6-C7-C8-C9 4° | 6.6 |
| 4 | C1-C2-C3-C4 -114°; C2-C3-C4-Cl5 -64°; C2-C3-C6-C7 -157°; C3-C6-C7-C8 172°; C6-C7-C8-C9 -114° | 7.3 |
| 5 | C1-C2-C3-C4 4°; C2-C3-C4-Cl5 -72°; C2-C3-C6-C7 -63°; C3-C6-C7-C8 -178°; C6-C7-C8-C9 -115° | 9.5 |

C[C@H](O[C@H]1[C@H](F)S[C@H](S(C)(=O)=O)[C@]1(O)S(C)(=O)=O)B(O)O

| conformer | shape | ΔE (kJ/mol) |
| --- | --- | --- |
| 1 | C1-C2-O3-C4 79°; C2-O3-C4-C5 86°; S7-C8-S9-C10 171°; C8-C13-O14-H32 149°; C8-C13-S15-C16 159°; hydrogen bond O14-H···O3 2.16 Å; hydrogen bond O20-H···O3 2.22 Å | 0.0 |
| 2 | C1-C2-O3-C4 74°; C2-O3-C4-C5 118°; S7-C8-S9-C10 -43°; C8-C13-O14-H32 -47°; C8-C13-S15-C16 99°; hydrogen bond O14-H···O11 2.06 Å; hydrogen bond O21-H···O3 2.15 Å | 14.4 |
| 3 | C1-C2-O3-C4 157°; C2-O3-C4-C5 81°; S7-C8-S9-C10 53°; C8-C13-O14-H32 -173°; C8-C13-S15-C16 -86°; hydrogen bond O14-H···O17 2.14 Å | 24.2 |